# Conformers, computed (isolated molecules, atoms numbered as in the SMILES, hydrogens last, machine-learned potential, ±0.004 eV)

## CC(C)CN(C)/C=C/C(N)=O

{"conformer": "1", "shape": "C1-C2-C4-N5 178°; C2-C4-N5-C6 -66°; C4-N5-C7-C8 -165°; C7-C8-C9-N10 180°; C8-C9-N10-H26 169°", "delta_e_ev": 0.000}
{"conformer": "2", "shape": "C1-C2-C4-N5 -178°; C2-C4-N5-C6 -93°; C4-N5-C7-C8 -172°; C7-C8-C9-N10 180°; C8-C9-N10-H26 169°", "delta_e_ev": 0.040}
{"conformer": "3", "shape": "C1-C2-C4-N5 -62°; C2-C4-N5-C6 -86°; C4-N5-C7-C8 -174°; C7-C8-C9-N10 -179°; C8-C9-N10-H26 -19°", "delta_e_ev": 0.050}
{"conformer": "4", "shape": "C1-C2-C4-N5 -175°; C2-C4-N5-C6 -111°; C4-N5-C7-C8 -5°; C7-C8-C9-N10 -178°; C8-C9-N10-H26 -169°", "delta_e_ev": 0.050}

## CC(C)CN(C)/C=C\C(N)=O

{"conformer": "1", "shape": "C1-C2-C4-N5 -65°; C2-C4-N5-C6 -94°; C4-N5-C7-C8 -164°; C7-C8-C9-N10 -168°; C8-C9-N10-H26 24°", "delta_e_ev": 0.000}
{"conformer": "2", "shape": "C1-C2-C4-N5 176°; C2-C4-N5-C6 109°; C4-N5-C7-C8 -11°; C7-C8-C9-N10 166°; C8-C9-N10-H26 -22°", "delta_e_ev": 0.015}
{"conformer": "3", "shape": "C1-C2-C4-N5 -177°; C2-C4-N5-C6 69°; C4-N5-C7-C8 -178°; C7-C8-C9-N10 -164°; C8-C9-N10-H26 174°", "delta_e_ev": 0.031}
{"conformer": "4", "shape": "C1-C2-C4-N5 -177°; C2-C4-N5-C6 -170°; C4-N5-C7-C8 -153°; C7-C8-C9-N10 3°; C8-C9-N10-H26 170°", "delta_e_ev": 0.090}
{"conformer": "5", "shape": "C1-C2-C4-N5 -177°; C2-C4-N5-C6 -61°; C4-N5-C7-C8 -80°; C7-C8-C9-N10 -7°; C8-C9-N10-H26 -9°", "delta_e_ev": 0.123}

## CC(C)CN(C)/C=C/C1CC1

{"conformer": "1", "shape": "C1-C2-C4-N5 -177°; C2-C4-N5-C6 62°; C4-N5-C7-C8 155°; C7-C8-C9-C10 37°", "delta_e_ev": 0.000}
{"conformer": "2", "shape": "C1-C2-C4-N5 175°; C2-C4-N5-C6 -77°; C4-N5-C7-C8 144°; C7-C8-C9-C10 -143°", "delta_e_ev": 0.010}
{"conformer": "3", "shape": "C1-C2-C4-N5 178°; C2-C4-N5-C6 89°; C4-N5-C7-C8 159°; C7-C8-C9-C10 -30°", "delta_e_ev": 0.049}
{"conformer": "4", "shape": "C1-C2-C4-N5 -63°; C2-C4-N5-C6 -101°; C4-N5-C7-C8 162°; C7-C8-C9-C10 106°", "delta_e_ev": 0.077}
{"conformer": "5", "shape": "C1-C2-C4-N5 61°; C2-C4-N5-C6 -101°; C4-N5-C7-C8 165°; C7-C8-C9-C10 -100°", "delta_e_ev": 0.078}

## CC(C)CN(C)/C=C\C1CC1

{"conformer": "1", "shape": "C1-C2-C4-N5 -58°; C2-C4-N5-C6 -65°; C4-N5-C7-C8 -154°; C7-C8-C9-C10 -119°", "delta_e_ev": 0.000}
{"conformer": "2", "shape": "C1-C2-C4-N5 -177°; C2-C4-N5-C6 67°; C4-N5-C7-C8 158°; C7-C8-C9-C10 -136°", "delta_e_ev": 0.006}
{"conformer": "3", "shape": "C1-C2-C4-N5 178°; C2-C4-N5-C6 -55°; C4-N5-C7-C8 52°; C7-C8-C9-C10 -119°", "delta_e_ev": 0.024}
{"conformer": "4", "shape": "C1-C2-C4-N5 60°; C2-C4-N5-C6 -102°; C4-N5-C7-C8 -162°; C7-C8-C9-C10 122°", "delta_e_ev": 0.036}